Calculated enthalpies of isomers of C10H14O (isolated molecules, 298.15 K, from a machine-learned potential, ±0.9 kJ/mol)

| isomer | ΔH relative to the lowest isomer listed (kJ/mol) |
| --- | --- |
| C=C(C#CC)CO/C=C/CC | 0.0 |
| C=C(C#CC)CO/C=C\CC | 2.3 |